Isomers (computed, isolated molecules, 298.15 K):

**C12H14FN5O2 (±4 kJ/mol)**

isomer: ΔH relative to the lowest isomer listed (kJ/mol)
CCCc1ncc(OCC=O)c([C@H](F)c2nnc[nH]2)n1: 0.0
C/C(=C\F)C1(NC(=O)CN[C@H](C#N)c2ncon2)CC1: 142.3

**C11H15NO3S (±1.1 kJ/mol)**

COC(=O)C#COC[C@]12CCN[C@H]1CCS2: 0.0
COC(=O)C#COC[C@]12CCN[C@@H]1CCS2: 50.6

**C13H15FN4O3S2 (±1.4 kJ/mol)**

NS(=O)(=O)C[C@H](/C=N/c1ccc(F)cc1CCO)c1nncs1: 0.0
NS(=O)(=O)C[C@H](/C=N\c1ccc(F)cc1CCO)c1nncs1: 14.4

**C15H16BrFN4O3 (±1.4 kJ/mol)**

COC(=O)CNCN(O)/C=C(/N)c1cc2nccc(Br)c2cc1F: 0.0
COC(=O)CNCN(O)/C=C(\N)c1cc2nccc(Br)c2cc1F: 2.7